**Computed acidities (isolated molecules, 298.15 K, ±0.5 kcal/mol)**

NC=CC=CCCO

ion formed: atom | deprotonation enthalpy (kcal/mol)
- [NH-]C=CC=CCCO: N | 357.5
- NC=CC=CCC[O-]: O | 368.1

C#CCC(C)(C)CO

- C#CCC(C)(C)C[O-]: O | 369.1
- [C-]#CCC(C)(C)CO: C | 370.1

[C-]#[N+]CS(C)=O

- [C-]#[N+][CH-]S(C)=O: C | 351.6
- [C-]#[N+]CS([CH2-])=O: C | 362.2

O=C(O)N1CCCC1=O

- O=C([O-])N1CCCC1=O: O | 342.8
- O=C(O)N1CC[CH-]C1=O: C | 349.7

CC(=O)OCC(C)CC(F)(F)F

- [CH2-]C(=O)OCC(C)CC(F)(F)F: C | 365.0

C=Cc1cccc(OCCN)c1

- C=Cc1cccc(OCC[NH-])c1: N | 389.4